## Bond strengths of NCCC(=O)OO (calculated, isolated molecules, 298.15 K, some bonds left out, machine-learned potential, ±0.4 kcal/mol)

bond	radicals formed	bond dissociation enthalpy (kcal/mol)
O-O	NCCC([O])=O + [OH] (hydroxyl radical)	46.3
C-C	[CH2]N + [CH2]C(=O)OO	80.1
C-O	NCC[C]=O + [O]O	82.8
C-N	[NH2] (amino radical) + [CH2]CC(=O)OO	87.1
C-H	N[CH]CC(=O)OO + [H] (hydrogen atom)	91.6
C-H	NC[CH]C(=O)OO + [H] (hydrogen atom)	95.3
O-H	NCCC(=O)O[O] + [H] (hydrogen atom)	97.1
N-H	[NH]CCC(=O)OO + [H] (hydrogen atom)	100.8